Calculated tautomers (isolated molecules, 298.15 K, ±2 kJ/mol):

tautomer A: tautomer B, ΔH (A to B) (kJ/mol), ΔG (A to B) (kJ/mol)
- COC(=O)C(=O)CC(O)=Cc1ccccc1: COC(=O)C(O)=CC(=O)Cc1ccccc1, -45.4, -44.7
- COC(=O)C(O)=CC(O)=Cc1ccccc1: COC(=O)C(O)=CC(=O)Cc1ccccc1, -27.3, -27.2
- COC(=O)C(=O)C=C(O)Cc1ccccc1: COC(=O)C(O)=CC(=O)Cc1ccccc1, -2.1, -1.8
- COC(=O)C(=O)CC(=O)Cc1ccccc1: COC(=O)C(O)=CC(=O)Cc1ccccc1, -15.7, -13.5
- COC(=O)C(=O)CC(C)=O: COC(=O)C(O)=CC(C)=O, -18.1, -14.4
- C=C(O)C=C(O)C(=O)OC: COC(=O)C(O)=CC(C)=O, -52.2, -54.0
- COC(=O)C(=O)C=C(C)O: COC(=O)C(O)=CC(C)=O, -2.0, -3.1
- C=C(O)CC(=O)C(=O)OC: COC(=O)C(O)=CC(C)=O, -68.5, -68.2